Calculated torsional energies (gas phase, the rest relaxed at each angle, atoms numbered as in the SMILES, hydrogens last, ±0.004 eV)

NC(=O)[C@@H]1CCC(=O)N1

N1-C2-C4-C5 angle (degrees),relative energy (eV)
0,0.147
30,0.166
60,0.068
90,0.000
120,0.031
150,0.133
180,0.157
210,0.139
240,0.129
270,0.099
300,0.073
330,0.090

COc1ccc(C2=CCC2)cc1

C1-O2-C3-C4 angle (degrees),relative energy (eV)
0,0.008
30,0.053
60,0.123
90,0.140
120,0.128
150,0.052
180,0.000
210,0.052
240,0.128
270,0.140
300,0.123
330,0.053

CS[C@@H]1CC(=O)N1

C1-S2-C3-C4 angle (degrees),relative energy (eV)
0,0.168
30,0.033
60,0.014
90,0.141
120,0.179
150,0.076
180,0.040
210,0.093
240,0.105
270,0.059
300,0.093
330,0.204

CS(=O)(=O)c1cc[nH]c(=O)c1

C1-S2-C5-C6 angle (degrees),relative energy (eV)
0,0.187
30,0.132
60,0.025
90,0.001
120,0.040
150,0.076
180,0.076
210,0.076
240,0.040
270,0.001
300,0.025
330,0.132

CC#CCN=C=S

C3-C4-N5-C6 angle (degrees),relative energy (eV)
0,0.000
30,0.005
60,0.017
90,0.030
120,0.039
150,0.043
180,0.044
210,0.043
240,0.039
270,0.030
300,0.017
330,0.005